**Effects of one substituent, computed (isolated molecules, 298.15 K, ±2 kJ/mol)**

Bond dissociation enthalpy:

| substituent | molecule | product | bond dissociation enthalpy (kJ/mol) |
| --- | --- | --- | --- |
| phenyl | CSCNC(=O)Cc1ccccc1 | CSC[N]C(=O)Cc1ccccc1 + [H] | 448 |
| benzyl | CSCNC(=O)CCc1ccccc1 | CSC[N]C(=O)CCc1ccccc1 + [H] | 449 |
| H | CSCNC(C)=O | CSC[N]C(C)=O + [H] | 449 |
| formyl | CSCNC(=O)CC=O | CSC[N]C(=O)CC=O + [H] | 452 |
| trifluoromethyl | CSCNC(=O)CC(F)(F)F | CSC[N]C(=O)CC(F)(F)F + [H] | 453 |
| acetamido | CSCNC(=O)CNC(C)=O | CSC[N]C(=O)CNC(C)=O + [H] | 454 |
| methylthio | CSCNC(=O)CSC | CSC[N]C(=O)CSC + [H] | 454 |
| bromo | CSCNC(=O)CBr | CSC[N]C(=O)CBr + [H] | 454 |
| amino | CSCNC(=O)CN | CSC[N]C(=O)CN + [H] | 455 |
| dimethylamino | CSCNC(=O)CN(C)C | CSC[N]C(=O)CN(C)C + [H] | 466 |
| methoxy | COCC(=O)NCSC | COCC(=O)[N]CSC + [H] | 467 |
| fluoro | CSCNC(=O)CF | CSC[N]C(=O)CF + [H] | 467 |

| substituent | molecule | product | bond dissociation enthalpy (kJ/mol) |
| --- | --- | --- | --- |
| methoxymethyl | COCCCCC#N | COCCC[CH]C#N + [H] | 388 |
| acetoxy | CC(=O)OCCCC#N | CC(=O)OCC[CH]C#N + [H] | 389 |
| acetamido | CC(=O)NCCCC#N | CC(=O)NCC[CH]C#N + [H] | 390 |
| 2-hydroxyethyl | N#CCCCCCO | N#C[CH]CCCCO + [H] | 390 |
| dimethylamino | CN(C)CCCC#N | CN(C)CC[CH]C#N + [H] | 391 |
| vinyl | C=CCCCC#N | C=CCC[CH]C#N + [H] | 391 |
| methoxy | COCCCC#N | COCC[CH]C#N + [H] | 392 |
| hydroxy | N#CCCCO | N#C[CH]CCO + [H] | 392 |
| methoxycarbonyl | COC(=O)CCCC#N | COC(=O)CC[CH]C#N + [H] | 392 |
| fluoro | N#CCCCF | N#C[CH]CCF + [H] | 392 |
| phenyl | N#CCCCc1ccccc1 | N#C[CH]CCc1ccccc1 + [H] | 392 |
| bromo | N#CCCCBr | N#C[CH]CCBr + [H] | 394 |

Proton affinity:

| substituent | molecule | product | proton affinity (kJ/mol) |
| --- | --- | --- | --- |
| trifluoromethyl | C=Cc1cc(C(F)(F)F)no1 | C=Cc1cc(C(F)(F)F)[nH+]o1 | 829 |
| chloro | C=Cc1cc(Cl)no1 | C=Cc1cc(Cl)[nH+]o1 | 852 |
| H | C=Cc1ccno1 | C=Cc1cc[nH+]o1 | 867 |
| ethynyl | C#Cc1cc(C=C)on1 | C#Cc1cc(C=C)o[nH+]1 | 871 |
| mercapto | C=Cc1cc(S)no1 | C=Cc1cc(S)[nH+]o1 | 873 |
| dihydroxyboryl | C=Cc1cc(B(O)O)no1 | C=Cc1cc(B(O)O)[nH+]o1 | 889 |
| hydroxymethyl | C=Cc1cc(CO)no1 | C=Cc1cc(CO)[nH+]o1 | 898 |
| acetoxy | C=Cc1cc(OC(C)=O)no1 | C=Cc1cc(OC(C)=O)[nH+]o1 | 899 |
| isopropyl | C=Cc1cc(C(C)C)no1 | C=Cc1cc(C(C)C)[nH+]o1 | 900 |
| cyclopropyl | C=Cc1cc(C2CC2)no1 | C=Cc1cc(C2CC2)[nH+]o1 | 905 |
| amino | C=Cc1cc(N)no1 | C=Cc1cc(N)[nH+]o1 | 909 |